Bonds broken and formed, calculated (gas phase, 298.15 K, bond dissociation enthalpies in kJ/mol, ±3 kJ/mol):

C=Cc1cccc(OC[N+](=O)[O-])c1 + CCl -> C=CC + O=[N+]([O-])COc1cccc(Cl)c1; broken C-C in C=Cc1cccc(OC[N+](=O)[O-])c1 487.1, C-Cl in CCl 349.7; formed C-C in C=CC 423.0, C-Cl in O=[N+]([O-])COc1cccc(Cl)c1 404.2; ΔH 836.8 - 827.2 = 9.6 kJ/mol